Calculated forces (±0.009 eV/Å), one bond to hydrogen stretched or pressed. Atoms in the order of the SMILES, hydrogens last

| molecule | bond | relaxed length (Å) | length (Å) | force on H, away from its neighbour (eV/Å) | energy above the relaxed shape (eV) |
| --- | --- | --- | --- | --- | --- |
| COC(=O)[C@H]1CC[C@@H]([S@](C)=O)C1 | C1–H13 | 1.087 | 1.413 | -4.529 | 1.000 |
| CSC[SiH2]SC | Si4–H13 | 1.474 | 1.767 | -2.871 | 0.522 |
| COP(=O)(C/C=C/CN)OC | C5–H15 | 1.089 | 1.197 | -2.638 | 0.158 |
| O=C(CCO)COc1ccccc1 | C3–H14 | 1.093 | 1.202 | -2.605 | 0.158 |
| CC(=O)CCC(=S)c1ccccc1 | C9–H21 | 1.081 | 0.994 | 3.934 | 0.157 |
| CC[C@H](Nc1ccc(F)cc1)C(=O)O | C3–H20 | 1.097 | 1.316 | -3.649 | 0.497 |